Relaxed molecules, calculated positions (Å). Atoms in the order of the SMILES, hydrogens last

**C#C/C(=C\C=C)C(=O)c1ccc(OC)cc1**

Bonds of each atom but hydrogen, with their lengths:
C1: C2 1.209, H17 1.061
C2: C1 1.209, C3 1.425
C3: C2 1.425, C4 1.354, C7 1.506
C4: C3 1.354, C5 1.444, H18 1.082
C5: C4 1.444, C6 1.340, H19 1.083
C6: C5 1.340, H20 1.082, H21 1.080
C7: C3 1.506, O8 1.217, C9 1.484
O8: C7 1.217
C9: C7 1.484, C10 1.390, C16 1.401
C10: C9 1.390, C11 1.392, H22 1.081
C11: C10 1.392, C12 1.393, H23 1.079
C12: C11 1.393, O13 1.353, C15 1.399
O13: C12 1.353, C14 1.416
C14: O13 1.416, H24 1.091, H25 1.084, H26 1.092
C15: C12 1.399, C16 1.378, H27 1.081
C16: C9 1.401, C15 1.378, H28 1.080

Double bonds: C3=C4, C5=C6, C7=O8
Triple bond: C1#C2
Aromatic bonds: C9:C10, C9:C16, C10:C11, C11:C12, C12:C15, C15:C16

Angles: C1–C2–C3 178°, C2–C3–C4 122°, C2–C3–C7 121°, C4–C3–C7 117°, C3–C4–C5 125°, C4–C5–C6 122°, C3–C7–O8 119°, C3–C7–C9 120°, O8–C7–C9 121°, C7–C9–C10 123°, C7–C9–C16 118°, C10–C9–C16 119°, C9–C10–C11 121°, C10–C11–C12 119°, C11–C12–O13 124°, C11–C12–C15 120°, O13–C12–C15 116°, C12–O13–C14 117°, C12–C15–C16 120°, C9–C16–C15 121°

C1: at (0.538, -1.217, -2.726)
C2: at (0.074, -0.191, -2.286)
C3: at (-0.510, 1.010, -1.788)
C4: at (-0.488, 2.164, -2.496)
C5: at (0.143, 2.332, -3.784)
C6: at (0.131, 3.502, -4.437)
C7: at (-1.240, 1.018, -0.471)
O8: at (-2.173, 1.784, -0.315)
C9: at (-0.813, 0.109, 0.621)
C10: at (0.480, -0.392, 0.723)
C11: at (0.859, -1.183, 1.804)
C12: at (-0.078, -1.491, 2.788)
O13: at (0.178, -2.262, 3.870)
C14: at (1.483, -2.797, 3.991)
C15: at (-1.381, -0.990, 2.695)
C16: at (-1.737, -0.191, 1.630)
H17: at (0.942, -2.122, -3.104)
H18: at (-0.987, 3.018, -2.057)
H19: at (0.631, 1.469, -4.219)
H20: at (-0.356, 4.371, -4.015)
H21: at (0.602, 3.613, -5.403)
H22: at (1.215, -0.159, -0.034)
H23: at (1.873, -1.546, 1.864)
H24: at (1.726, -3.436, 3.141)
H25: at (1.480, -3.388, 4.900)
H26: at (2.227, -2.002, 4.074)
H27: at (-2.087, -1.241, 3.474)
H28: at (-2.734, 0.217, 1.557)

**CC(=O)O[C@H](CS)c1cccs1**

Bonds of each atom but hydrogen, with their lengths:
C1: C2 1.499, H13 1.085, H14 1.088, H15 1.088
C2: C1 1.499, O3 1.204, O4 1.349
O3: C2 1.204
O4: C2 1.349, C5 1.446
C5: O4 1.446, C6 1.523, C8 1.490, H16 1.089
C6: C5 1.523, S7 1.806, H17 1.089, H18 1.088
S7: C6 1.806, H19 1.339
C8: C5 1.490, C9 1.366, S12 1.722
C9: C8 1.366, C10 1.422, H20 1.080
C10: C9 1.422, C11 1.365, H21 1.079
C11: C10 1.365, S12 1.712, H22 1.076
S12: C8 1.722, C11 1.712

Double bond: C2=O3
Aromatic bonds: C8:C9, C8:S12, C9:C10, C10:C11, C11:S12

Angles: C1–C2–O3 126°, C1–C2–O4 111°, O3–C2–O4 124°, C2–O4–C5 116°, O4–C5–C6 108°, O4–C5–C8 107°, C6–C5–C8 114°, C5–C6–S7 113°, C5–C8–C9 127°, C5–C8–S12 122°, C9–C8–S12 111°, C8–C9–C10 113°, C9–C10–C11 112°, C10–C11–S12 112°, C8–S12–C11 92°

C1: at (-0.879, -3.537, -0.420)
C2: at (-1.176, -2.214, 0.218)
O3: at (-2.012, -2.012, 1.060)
O4: at (-0.367, -1.254, -0.277)
C5: at (-0.547, 0.067, 0.283)
C6: at (-1.721, 0.733, -0.423)
S7: at (-2.122, 2.354, 0.266)
C8: at (0.741, 0.798, 0.117)
C9: at (1.491, 1.384, 1.097)
C10: at (2.637, 2.056, 0.591)
C11: at (2.728, 1.968, -0.768)
S12: at (1.432, 1.071, -1.437)
H13: at (-1.539, -4.292, -0.007)
H14: at (0.160, -3.804, -0.241)
H15: at (-1.020, -3.463, -1.496)
H16: at (-0.770, -0.027, 1.345)
H17: at (-1.520, 0.813, -1.490)
H18: at (-2.612, 0.127, -0.275)
H19: at (-0.974, 2.951, -0.077)
H20: at (1.221, 1.338, 2.142)
H21: at (3.357, 2.576, 1.203)
H22: at (3.493, 2.368, -1.411)